Effects of one substituent, calculated (gas phase, 298.15 K, from a machine-learned potential, ±0.03 eV)

**Bond dissociation enthalpy**

| substituent | molecule | product | bond dissociation enthalpy (eV) |
| --- | --- | --- | --- |
| acetamido | CC(=O)NCCCCCc1ccccc1 | [CH2]CCNC(C)=O + [CH2]Cc1ccccc1 | 3.914 |
| cyclopropyl | c1ccc(CCCCCC2CC2)cc1 | [CH2]Cc1ccccc1 + [CH2]CCC1CC1 | 3.892 |
| hydroperoxy | OOCCCCCc1ccccc1 | [CH2]CCOO + [CH2]Cc1ccccc1 | 3.874 |
| nitro | O=[N+]([O-])CCCCCc1ccccc1 | [CH2]CC[N+](=O)[O-] + [CH2]Cc1ccccc1 | 3.927 |
| phenyl | c1ccc(CCCCCc2ccccc2)cc1 | [CH2]Cc1ccccc1 + [CH2]CCc1ccccc1 | 3.900 |

| substituent | molecule | product | bond dissociation enthalpy (eV) |
| --- | --- | --- | --- |
| 4-chlorophenyl | C#CCOC(=N)Cc1ccc(Cl)cc1 | C#CCO[C]=N + [CH2]c1ccc(Cl)cc1 | 3.461 |
| vinyl | C#CCOC(=N)CC=C | C#CCO[C]=N + [CH2]C=C | 3.494 |
| H | C#CCOC(C)=N | C#CCO[C]=N + [CH3] | 4.153 |
| methylthio | C#CCOC(=N)CSC | C#CCO[C]=N + [CH2]SC | 3.809 |
| 2-furyl | C#CCOC(=N)Cc1ccco1 | C#CCO[C]=N + [CH2]c1ccco1 | 3.457 |

**Oxime formation with NO**

| substituent | molecule | product | reaction enthalpy (eV) |
| --- | --- | --- | --- |
| vinyl | C=CCC(=O)C[N+](=O)[O-] | C=CCC(C[N+](=O)[O-])=NO + O | -0.558 |
| nitroamino | O=C(CN[N+](=O)[O-])C[N+](=O)[O-] | O=[N+]([O-])CC(CN[N+](=O)[O-])=NO + O | -0.661 |
| carbamoyl | NC(=O)CC(=O)C[N+](=O)[O-] | NC(=O)CC(C[N+](=O)[O-])=NO + O | -0.616 |
| phenyl | O=C(Cc1ccccc1)C[N+](=O)[O-] | O=[N+]([O-])CC(Cc1ccccc1)=NO + O | -0.548 |
| cyano | N#CCC(=O)C[N+](=O)[O-] | N#CCC(C[N+](=O)[O-])=NO + O | -0.645 |